Reaction energies (calculated, isolated molecules, 298.15 K, ±3 kJ/mol):

| reaction | type | ΔH (kJ/mol) | ΔG (kJ/mol) | log10 K |
| --- | --- | --- | --- | --- |
| CC(=O)OC(C)C1CCC1 + chlorine, ClCl → CC(=O)OC(C)C1CCC1Cl + hydrogen chloride, Cl | chlorination of a saturated carbon | -136 | -133 | 23.3 |
| CC(=O)OC(C)C1CCC1 + methane, C → ethane, CC + CC(=O)OCC1CCC1 | exchange of groups with methane | 29 | 25 | -4.4 |
| CC(=O)OC(C)C1CCC1 + water, O → acetic acid, CC(=O)O + CC(O)C1CCC1 | hydrolysis of the C(=O)-O bond | 17 | 12 | -2.1 |
| CC(=O)OC(C)C1CCC1 + hydrogen, [H][H] → CCCCC(C)OC(C)=O | opening of the four-membered ring with hydrogen | -142 | -112 | 19.7 |
| CC(=O)OC(C)C1CO1 + water, O → acetic acid, CC(=O)O + CC(O)C1CO1 | hydrolysis of the C(=O)-O bond | 8 | 4 | -0.7 |
| CC(=O)OC(C)C1CO1 + chlorine, ClCl → CC(OC(=O)CCl)C1CO1 + hydrogen chloride, Cl | chlorination of a saturated carbon | -94 | -90 | 15.7 |
| CC(=O)OC(C)C1CO1 + methane, C → ethane, CC + CC(=O)OCC1CO1 | exchange of groups with methane | 30 | 25 | -4.4 |
| CC(=O)OC(C)C1CO1 + water, O → CC(=O)OC(C)C(O)CO | opening of the epoxide with water | -107 | -57 | 10.0 |
| CC(=O)OC(C)CC#N + water, O → CC(=O)OC(C)CC(N)=O | addition of water to the C≡N bond | -76 | -27 | 4.8 |
| CC(=O)OC(C)CC#N + water, O → acetic acid, CC(=O)O + CC(O)CC#N | hydrolysis of the C(=O)-O bond | 12 | 6 | -1.1 |
| CC(=O)OC(C)CC#N + methane, C → ethane, CC + CC(=O)OCCC#N | exchange of groups with methane | 30 | 26 | -4.6 |
| CC(=O)OC(C)CC#N + chlorine, ClCl → CC(=O)OC(C)(Cl)CC#N + hydrogen chloride, Cl | chlorination of a saturated carbon | -116 | -111 | 19.5 |
| CC(=O)OC(C)CCF + water, O → acetic acid, CC(=O)O + CC(O)CCF | hydrolysis of the C(=O)-O bond | 15 | 10 | -1.8 |
| CC(=O)OC(C)CCF + methane, C → CCC(C)OC(C)=O + fluoromethane, CF | exchange of groups with methane | 24 | 19 | -3.3 |
| CC(=O)OC(C)CCF + chlorine, ClCl → CC(=O)OC(CCl)CCF + hydrogen chloride, Cl | chlorination of a saturated carbon | -115 | -112 | 19.6 |
| CC(=O)OC(C)CCF + chlorine, ClCl → CC(=O)OC(C)CC(F)Cl + hydrogen chloride, Cl | chlorination of a saturated carbon | -131 | -127 | 22.3 |
| CC(=O)OC(C)CCO + chlorine, ClCl → CC(=O)OC(C)(Cl)CCO + hydrogen chloride, Cl | chlorination of a saturated carbon | -107 | -104 | 18.3 |
| CC(=O)OC(C)CCO + chlorine, ClCl → CC(CCO)OC(=O)CCl + hydrogen chloride, Cl | chlorination of a saturated carbon | -87 | -87 | 15.3 |
| CC(=O)OC(C)CCO + methane, C → ethane, CC + CC(=O)OCCCO | exchange of groups with methane | 28 | 23 | -4.1 |
| CC(=O)OC(C)CCO → CC(=O)OC(C)CC=O + hydrogen, [H][H] | loss of hydrogen from the alcohol | 85 | 44 | -7.7 |
| CC(=O)OC(C)CCc1ccccc1 + water, O → acetic acid, CC(=O)O + CC(O)CCc1ccccc1 | hydrolysis of the C(=O)-O bond | 18 | 10 | -1.8 |
| CC(=O)OC(C)CCc1ccccc1 + methane, C → CCC(C)OC(C)=O + toluene, Cc1ccccc1 | exchange of groups with methane | 14 | -1 | 0.1 |
| CC(=O)OC(C)CCc1ccccc1 + chlorine, ClCl → CC(=O)OC(C)CCc1ccc(Cl)cc1 + hydrogen chloride, Cl | chlorination of the aromatic ring | -121 | -120 | 21.0 |
| CC(=O)OC(C)CCc1ccccc1 + methane, C → CCCc1ccccc1 + ethyl acetate, CCOC(C)=O | exchange of groups with methane | 30 | 15 | -2.6 |
| CC(=O)OC(C)CCl + water, O → CC(=O)OC(C)CO + hydrogen chloride, Cl | exchange of chlorine for hydroxyl | 20 | 21 | -3.7 |
| CC(=O)OC(C)CCl → C=C(C)OC(C)=O + hydrogen chloride, Cl | loss of hydrogen chloride | 62 | 16 | -2.8 |
| CC(=O)OC(C)CCl + chlorine, ClCl → CC(=O)OC(CCl)CCl + hydrogen chloride, Cl | chlorination of a saturated carbon | -113 | -111 | 19.4 |
| CC(=O)OC(C)CCl + chlorine, ClCl → CC(=O)OC(C)C(Cl)Cl + hydrogen chloride, Cl | chlorination of a saturated carbon | -111 | -108 | 19.0 |
| CC(=O)OC(C)CS + methane, C → ethane, CC + CC(=O)OCCS | exchange of groups with methane | 28 | 23 | -4.1 |
| CC(=O)OC(C)CS + chlorine, ClCl → CC(=O)OC(C)C(S)Cl + hydrogen chloride, Cl | chlorination of a saturated carbon | -113 | -110 | 19.2 |
| CC(=O)OC(C)CS + water, O → acetic acid, CC(=O)O + CC(O)CS | hydrolysis of the C(=O)-O bond | 10 | 5 | -0.9 |
| CC(=O)OC(C)CS + methane, C → CC(=O)OC(C)C + methanethiol, CS | exchange of groups with methane | 14 | 5 | -0.9 |
| CC(=O)OC(C)CS(C)=O + chlorine, ClCl → CC(=O)OC(CCl)CS(C)=O + hydrogen chloride, Cl | chlorination of a saturated carbon | -115 | -116 | 20.3 |
| CC(=O)OC(C)CS(C)=O + water, O → acetic acid, CC(=O)O + CC(O)CS(C)=O | hydrolysis of the C(=O)-O bond | 2 | -6 | 1.1 |
| CC(=O)OC(C)CS(C)=O + methane, C → ethane, CC + CC(CS(C)=O)OC=O | exchange of groups with methane | 43 | 38 | -6.6 |
| CC(=O)OC(C)CS(C)=O + chlorine, ClCl → CC(=O)OC(C)C(Cl)S(C)=O + hydrogen chloride, Cl | chlorination of a saturated carbon | -111 | -113 | 19.7 |
| CC(=O)OC(C)C[N+](=O)[O-] + chlorine, ClCl → CC(=O)OC(C)(Cl)C[N+](=O)[O-] + hydrogen chloride, Cl | chlorination of a saturated carbon | -113 | -109 | 19.1 |
| CC(=O)OC(C)C[N+](=O)[O-] + methane, C → ethane, CC + CC(C[N+](=O)[O-])OC=O | exchange of groups with methane | 45 | 44 | -7.7 |
| CC(=O)OC(C)C[N+](=O)[O-] + chlorine, ClCl → CC(C[N+](=O)[O-])OC(=O)CCl + hydrogen chloride, Cl | chlorination of a saturated carbon | -95 | -91 | 16.0 |
| CC(=O)OC(C)C[N+](=O)[O-] + 3 hydrogen, [H][H] → CC(=O)OC(C)CN + 2 water, O | reduction of the nitro group with hydrogen | -438 | -426 | 74.7 |
| CC(=O)OC(C)Cc1ccc(C#N)cc1 + chlorine, ClCl → CC(=O)OC(C)Cc1ccc(C#N)c(Cl)c1 + hydrogen chloride, Cl | chlorination of the aromatic ring | -115 | -112 | 19.6 |
| CC(=O)OC(C)Cc1ccc(C#N)cc1 + nitric acid, O[N+](=O)[O-] → CC(=O)OC(C)Cc1ccc(C#N)c([N+](=O)[O-])c1 + water, O | nitration of the aromatic ring with nitric acid | -103 | -94 | 16.5 |
| CC(=O)OC(C)Cc1ccc(C#N)cc1 + chlorine, ClCl → CC(Cc1ccc(C#N)cc1)OC(=O)CCl + hydrogen chloride, Cl | chlorination of a saturated carbon | -96 | -91 | 16.0 |
| CC(=O)OC(C)Cc1ccc(C#N)cc1 + water, O → acetic acid, CC(=O)O + CC(O)Cc1ccc(C#N)cc1 | hydrolysis of the C(=O)-O bond | 15 | 7 | -1.3 |
| CC(=O)OC(C)Cc1ccc([N+](=O)[O-])cc1 + chlorine, ClCl → CC(=O)OC(C)C(Cl)c1ccc([N+](=O)[O-])cc1 + hydrogen chloride, Cl | chlorination of a saturated carbon | -116 | -112 | 19.7 |
| CC(=O)OC(C)Cc1ccc([N+](=O)[O-])cc1 + methane, C → CC(=O)OC(C)C + Cc1ccc([N+](=O)[O-])cc1 | exchange of groups with methane | 12 | -3 | 0.5 |
| CC(=O)OC(C)Cc1ccc([N+](=O)[O-])cc1 + water, O → acetic acid, CC(=O)O + CC(O)Cc1ccc([N+](=O)[O-])cc1 | hydrolysis of the C(=O)-O bond | 15 | 7 | -1.3 |
| CC(=O)OC(C)Cc1ccc([N+](=O)[O-])cc1 + chlorine, ClCl → CC(=O)OC(C)Cc1ccc([N+](=O)[O-])c(Cl)c1 + hydrogen chloride, Cl | chlorination of the aromatic ring | -93 | -90 | 15.8 |